Bond dissociation enthalpy by substituent, computed (gas phase, 298.15 K, ±0.02 eV):

| substituent | molecule | product | bond dissociation enthalpy (eV) |
| --- | --- | --- | --- |
| H | CC(=O)OC(C)CF | CC([O])=O + C[CH]CF | 3.877 |
| 2-thienyl | CC(CF)OC(=O)Cc1cccs1 | C[CH]CF + [O]C(=O)Cc1cccs1 | 3.910 |
| 2-oxopropyl | CC(=O)CCC(=O)OC(C)CF | CC(=O)CCC([O])=O + C[CH]CF | 3.932 |
| methoxy | COCC(=O)OC(C)CF | COCC([O])=O + C[CH]CF | 3.937 |
| acetyl | CC(=O)CC(=O)OC(C)CF | CC(=O)CC([O])=O + C[CH]CF | 3.952 |
| carboxymethyl | CC(CF)OC(=O)CCC(=O)O | C[CH]CF + [O]C(=O)CCC(=O)O | 3.967 |
| carboxy | CC(CF)OC(=O)CC(=O)O | C[CH]CF + [O]C(=O)CC(=O)O | 3.980 |

| substituent | molecule | product | bond dissociation enthalpy (eV) |
| --- | --- | --- | --- |
| acetamido | CC(=O)NN1CCN([N+](=O)[O-])CC1 | CC(=O)NN1C[CH]N([N+](=O)[O-])CC1 + [H] | 4.079 |
| cyclopropyl | O=[N+]([O-])N1CCN(C2CC2)CC1 | O=[N+]([O-])N1[CH]CN(C2CC2)CC1 + [H] | 4.083 |
| H | O=[N+]([O-])N1CCNCC1 | O=[N+]([O-])N1[CH]CNCC1 + [H] | 4.085 |
| hydroxy | O=[N+]([O-])N1CCN(O)CC1 | O=[N+]([O-])N1[CH]CN(O)CC1 + [H] | 4.086 |
| dimethylamino | CN(C)N1CCN([N+](=O)[O-])CC1 | CN(C)N1C[CH]N([N+](=O)[O-])CC1 + [H] | 4.097 |
| methylthio | CSN1CCN([N+](=O)[O-])CC1 | CSN1C[CH]N([N+](=O)[O-])CC1 + [H] | 4.100 |
| formyl | O=CN1CCN([N+](=O)[O-])CC1 | O=CN1C[CH]N([N+](=O)[O-])CC1 + [H] | 4.101 |
| methylsulfonyl | CS(=O)(=O)N1CCN([N+](=O)[O-])CC1 | CS(=O)(=O)N1C[CH]N([N+](=O)[O-])CC1 + [H] | 4.135 |

| substituent | molecule | product | bond dissociation enthalpy (eV) |
| --- | --- | --- | --- |
| ethynyl | C#Cc1cc(O)ccn1 | C#Cc1cc(O)[c]cn1 + [H] | 4.961 |
| methylthio | CSc1cc(O)ccn1 | CSc1cc(O)[c]cn1 + [H] | 4.983 |
| aminomethyl | NCc1cc(O)ccn1 | NCc1cc(O)[c]cn1 + [H] | 4.986 |
| dimethylamino | CN(C)c1cc(O)ccn1 | CN(C)c1cc(O)[c]cn1 + [H] | 4.995 |
| fluoro | Oc1ccnc(F)c1 | Oc1[c]cnc(F)c1 + [H] | 5.002 |
| carbamoyl | NC(=O)c1cc(O)ccn1 | NC(=O)c1cc(O)[c]cn1 + [H] | 5.004 |
| cyclopropyl | Oc1ccnc(C2CC2)c1 | Oc1[c]cnc(C2CC2)c1 + [H] | 5.029 |
| acetamido | CC(=O)Nc1cc(O)ccn1 | CC(=O)Nc1cc(O)[c]cn1 + [H] | 5.030 |